Conformers of CC#C[C@H]1C[C@H]1/C=C\CC(C)=O, calculated (gas phase, atoms numbered as in the SMILES, hydrogens last, machine-learned potential, ±0.4 kJ/mol)

conformer,shape,energy above the lowest (kJ/mol)
1,C5-C6-C7-C8 135°; C7-C8-C9-C10 -124°; C8-C9-C10-C11 161°,0.0
2,C5-C6-C7-C8 136°; C7-C8-C9-C10 -124°; C8-C9-C10-C11 161°,1.2
3,C5-C6-C7-C8 -170°; C7-C8-C9-C10 -59°; C8-C9-C10-C11 -47°,2.8
4,C5-C6-C7-C8 -136°; C7-C8-C9-C10 100°; C8-C9-C10-C11 -80°,4.1
5,C5-C6-C7-C8 -137°; C7-C8-C9-C10 101°; C8-C9-C10-C11 -80°,4.2